Bonds broken and formed, calculated (isolated molecules, 298.15 K, bond dissociation enthalpies in kJ/mol, machine-learned potential, ±2 kJ/mol)

O=[N+]([O-])Cn1cnnn1 + hydrogen chloride, Cl -> O=[N+]([O-])C(Cl)n1cnnn1 + hydrogen, [H][H]
Broken: C-H in O=[N+]([O-])Cn1cnnn1 395.3, Cl-H in hydrogen chloride, Cl 431.1
Formed: C-Cl in O=[N+]([O-])C(Cl)n1cnnn1 296.4, H-H in hydrogen, [H][H] 435.4
ΔH = 826.4 - 731.8 = 94.6 kJ/mol